**Geometry (calculated, isolated molecules, Å, at the energy minimum)**

31
C14H14O2S
H -0.839 -1.650 -3.163
O 1.705 4.159 2.475
C 2.488 2.055 1.532
C -2.881 -3.197 -2.466
H -1.255 0.032 -1.367
C -0.667 -1.933 -2.117
C 0.906 0.743 0.222
H -4.220 -4.300 0.406
C 2.171 0.930 0.772
C -3.633 -3.862 -0.384
C -0.445 -0.686 -1.316
C 0.234 2.848 1.221
H 0.251 -3.622 -2.355
H 1.430 -1.202 -0.590
S -2.198 -3.007 -0.012
H -0.513 3.605 1.415
C 1.515 3.022 1.754
H -2.883 -3.089 -3.541
C -3.882 -3.885 -1.726
C -1.898 -2.670 -1.672
H 3.484 2.159 1.934
H 3.754 4.410 2.262
H -1.064 1.612 0.082
C -0.062 1.728 0.471
C 2.988 4.351 3.037
O 0.491 -2.752 -2.028
H 3.238 3.547 3.732
H 2.942 5.292 3.574
H 2.934 0.182 0.599
H -4.740 -4.367 -2.166
C 0.648 -0.453 -0.585
SMILES: COc1ccc(/C=C/[C@@H](O)c2cccs2)cc1

31
C14H14O2S
C 1.673 -3.856 2.781
C -0.295 -1.901 0.218
H -2.076 2.556 0.034
H 1.965 1.332 -2.525
H 2.307 -3.874 3.653
H 0.485 -2.870 -1.600
H 1.467 -6.007 2.373
H 1.381 -1.670 2.532
H -1.569 4.526 1.090
H -1.474 6.074 0.223
C -0.269 3.281 -0.895
O -0.403 4.606 -0.624
H -0.109 -0.922 0.670
H 1.554 3.699 -1.928
C 0.244 -1.900 -1.182
C -1.548 4.998 0.107
C 0.866 2.923 -1.626
S 0.250 -4.606 0.793
H -1.670 0.218 -0.567
C 1.086 1.599 -1.954
C 0.385 -2.914 1.087
C 1.251 -4.980 2.131
O -1.705 -2.143 0.140
C 0.198 0.590 -1.550
H -2.464 4.752 -0.433
C -1.178 2.301 -0.509
H -2.009 -2.358 1.026
C 0.479 -0.805 -1.917
C -0.940 0.968 -0.841
C 1.170 -2.669 2.180
H 0.945 -0.947 -2.886
SMILES: COc1ccc(/C=C\[C@@H](O)c2cccs2)cc1